# Proton affinities of O=Cc1ccc(S)cn1 (calculated, isolated molecules, 298.15 K, from a machine-learned potential, ±2 kJ/mol)

ion formed: atom | proton affinity (kJ/mol)
- O=Cc1ccc(S)c[nH+]1: N | 907.7
- [OH+]=Cc1ccc(S)cn1: O | 855.8
- O=Cc1ccc([SH2+])cn1: S | 739.2